# Computed reaction enthalpies from bond strengths (isolated molecules, 298.15 K, bond dissociation enthalpies in kcal/mol, ±0.4 kcal/mol)

NC(=O)CBr + hydrogen chloride (Cl) → NC(=O)C(Cl)Br + hydrogen ([H][H]); broken C-H in NC(=O)CBr 94.2, Cl-H in hydrogen chloride (Cl) 103.0; formed C-Cl in NC(=O)C(Cl)Br 72.3, H-H in hydrogen ([H][H]) 104.1; ΔH 197.2 - 176.4 = 20.8 kcal/mol

NC(=O)CC(F)F + hydrogen peroxide (OO) → O=C(CC(F)F)NO + water (O); broken N-H in NC(=O)CC(F)F 113.1, O-O in hydrogen peroxide (OO) 50.1; formed N-O in O=C(CC(F)F)NO 71.0, H-O in water (O) 118.6; ΔH 163.2 - 189.6 = -26.4 kcal/mol